**Heats of reaction (computed, isolated molecules, 298.15 K, from a machine-learned potential, ±4 kJ/mol)**

reaction: ΔH (kJ/mol)
- CC(=O)Cc1cccc(OC(C)=O)c1 + C#N (hydrogen cyanide) = CC(=O)Oc1cccc(CC(C)(O)C#N)c1: -54
- CC(=O)Cc1cccc(OC(C)=O)c1 + O[N+](=O)[O-] (nitric acid) = CC(=O)Cc1ccc([N+](=O)[O-])c(OC(C)=O)c1 + O (water): -109
- CC(=O)Cc1cccc(OC(C)=O)c1 + ClCl (chlorine) = CC(=O)Oc1cccc(C(Cl)C(C)=O)c1 + Cl (hydrogen chloride): -114
- CC(=O)Cc1cccc(OC(C)=O)c1 + CN (methylamine) = CN=C(C)Cc1cccc(OC(C)=O)c1 + O (water): -4
- CC(=O)Cc1cccc(OC(C)=O)c1 + ClCl (chlorine) = CC(=O)Oc1cccc(CC(=O)CCl)c1 + Cl (hydrogen chloride): -106
- CC(=O)Cc1cccc(OC(C)=O)c1 + NO (hydroxylamine) = CC(=O)Oc1cccc(CC(C)=NO)c1 + O (water): -45
- CC(=O)Cc1cccc(OC(C)=O)c1 + ClCl (chlorine) = CC(=O)Cc1cccc(OC(C)=O)c1Cl + Cl (hydrogen chloride): -120
- CC(=O)Cc1cccc(OC(C)=O)c1 + CO (methanol) = COC(C)(O)Cc1cccc(OC(C)=O)c1: -44
- CC(=O)NCc1cccc(C(=O)OO)c1 + O[N+](=O)[O-] (nitric acid) = CC(=O)NCc1ccc([N+](=O)[O-])c(C(=O)OO)c1 + O (water): -93
- CC(=O)NCc1cccc(C(=O)OO)c1 + [H][H] (hydrogen) = CC(=O)NCc1cccc(C(=O)O)c1 + O (water): -329
- CC(=O)NCc1cccc(C(=O)OO)c1 + CSC (dimethyl sulfide) = CC(=O)NCc1cccc(C(=O)O)c1 + CS(C)=O (dimethyl sulfoxide): -202
- CC(=O)NCc1cccc(C(=O)OO)c1 + C (methane) = CNC(C)=O (N-methylacetamide) + Cc1cccc(C(=O)OO)c1: 17
- CC(=O)NCc1cccc(C(=O)OO)c1 + ClCl (chlorine) = CC(=O)NC(Cl)c1cccc(C(=O)OO)c1 + Cl (hydrogen chloride): -120
- CC(=O)NCc1cccc(C(=O)OO)c1 + O (water) = CC(=O)O (acetic acid) + NCc1cccc(C(=O)OO)c1: 24
- CC(=O)NCc1cccc(C(=O)OO)c1 + ClCl (chlorine) = CC(=O)NCc1cc(C(=O)OO)ccc1Cl + Cl (hydrogen chloride): -123
- CC(=O)NCc1cccc(C(=O)OO)c1 + C (methane) = CC (ethane) + O=CNCc1cccc(C(=O)OO)c1: 38
- CC(=O)NCc1cccc(C(C)=O)c1 + O (water) = CC(=O)O (acetic acid) + CC(=O)c1cccc(CN)c1: 26
- CC(=O)NCc1cccc(C(C)=O)c1 + ClCl (chlorine) = CC(=O)NCc1ccc(Cl)c(C(C)=O)c1 + Cl (hydrogen chloride): -105
- CC(=O)NCc1cccc(C(C)=O)c1 + O (water) = CC(=O)NCc1cccc(C(C)(O)O)c1: -11
- CC(=O)NCc1cccc(C(C)=O)c1 + CN (methylamine) = CN=C(C)c1cccc(CNC(C)=O)c1 + O (water): 1
- CC(=O)NCc1cccc(C(C)=O)c1 + O[N+](=O)[O-] (nitric acid) = CC(=O)NCc1cc(C(C)=O)ccc1[N+](=O)[O-] + O (water): -124
- CC(=O)NCc1cccc(C(C)=O)c1 + C (methane) = CC(=O)NCc1cccc(C)c1 + CC=O (acetaldehyde): 45
- CC(=O)NCc1cccc(C(C)=O)c1 + CO (methanol) = COC(C)(O)c1cccc(CNC(C)=O)c1: -24
- CC(=O)NCc1cccc(C(C)=O)c1 + ClCl (chlorine) = CC(=O)NCc1cccc(C(=O)CCl)c1 + Cl (hydrogen chloride): -104
- CC(=O)Nc1cccc(CN)c1 + O (water) = CC(=O)O (acetic acid) + NCc1cccc(N)c1: 7
- CC(=O)Nc1cccc(CN)c1 + ClCl (chlorine) = CC(=O)Nc1ccc(Cl)c(CN)c1 + Cl (hydrogen chloride): -124
- CC(=O)Nc1cccc(CN)c1 + ClCl (chlorine) = CC(=O)Nc1cccc(C(N)Cl)c1 + Cl (hydrogen chloride): -142
- CC(=O)Nc1cccc(CN)c1 + O[N+](=O)[O-] (nitric acid) = CC(=O)Nc1cc(CN)cc([N+](=O)[O-])c1 + O (water): -128
- CC(=O)Nc1cccc(CN)c1 + ClCl (chlorine) = CC(=O)Nc1cc(CN)ccc1Cl + Cl (hydrogen chloride): -127
- CC(=O)Nc1cccc(CN)c1 + C (methane) = CC(=O)Nc1cccc(C)c1 + CN (methylamine): 18
- CC(=O)Nc1cccc(CN)c1 + ClCl (chlorine) = NCc1cccc(NC(=O)CCl)c1 + Cl (hydrogen chloride): -113
- CC(=O)Nc1cccc(CN)c1 + O[N+](=O)[O-] (nitric acid) = CC(=O)Nc1cccc(CN)c1[N+](=O)[O-] + O (water): -119
- CC(=O)Nc1cccc(COC(F)(F)F)c1 + O[N+](=O)[O-] (nitric acid) = CC(=O)Nc1cc(COC(F)(F)F)cc([N+](=O)[O-])c1 + O (water): -124
- CC(=O)Nc1cccc(COC(F)(F)F)c1 + ClCl (chlorine) = CC(=O)Nc1cc(COC(F)(F)F)ccc1Cl + Cl (hydrogen chloride): -126
- CC(=O)Nc1cccc(COC(F)(F)F)c1 + ClCl (chlorine) = CC(=O)Nc1cccc(C(Cl)OC(F)(F)F)c1 + Cl (hydrogen chloride): -117
- CC(=O)Nc1cccc(COC(F)(F)F)c1 + O[N+](=O)[O-] (nitric acid) = CC(=O)Nc1ccc([N+](=O)[O-])c(COC(F)(F)F)c1 + O (water): -123
- CC(=O)Nc1cccc(COC(F)(F)F)c1 + ClCl (chlorine) = CC(=O)Nc1ccc(Cl)c(COC(F)(F)F)c1 + Cl (hydrogen chloride): -124
- CC(=O)Nc1cccc(COC(F)(F)F)c1 + ClCl (chlorine) = O=C(CCl)Nc1cccc(COC(F)(F)F)c1 + Cl (hydrogen chloride): -112
- CC(=O)Nc1cccc(COC(F)(F)F)c1 + O (water) = CC(=O)O (acetic acid) + Nc1cccc(COC(F)(F)F)c1: 5
- CC(=O)Nc1cccc(COC(F)(F)F)c1 + C (methane) = CC(=O)Nc1cccc(C)c1 + COC(F)(F)F: 14
- CC(=O)Nc1cccc(Cc2ccc(N)cc2)c1 + ClCl (chlorine) = CC(=O)Nc1cccc(Cc2ccc(N)c(Cl)c2)c1 + Cl (hydrogen chloride): -128
- CC(=O)Nc1cccc(Cc2ccc(N)cc2)c1 + C (methane) = CC (ethane) + Nc1ccc(Cc2cccc(NC=O)c2)cc1: 36
- CC(=O)Nc1cccc(Cc2ccc(N)cc2)c1 + O[N+](=O)[O-] (nitric acid) = CC(=O)Nc1cc(Cc2ccc(N)cc2)cc([N+](=O)[O-])c1 + O (water): -128
- CC(=O)Nc1cccc(Cc2ccc(N)cc2)c1 + ClCl (chlorine) = CC(=O)Nc1cccc(C(Cl)c2ccc(N)cc2)c1 + Cl (hydrogen chloride): -119
- CC(=O)Nc1cccc(Cc2ccc(N)cc2)c1 + O (water) = CC(=O)O (acetic acid) + Nc1ccc(Cc2cccc(N)c2)cc1: 8
- CC(=O)Nc1cccc(Cc2ccc(N)cc2)c1 + O[N+](=O)[O-] (nitric acid) = CC(=O)Nc1cccc(Cc2ccc(N)c([N+](=O)[O-])c2)c1 + O (water): -137
- CC(=O)Nc1cccc(Cc2ccc(N)cc2)c1 + ClCl (chlorine) = CC(=O)Nc1cccc(Cc2ccc(N)cc2)c1Cl + Cl (hydrogen chloride): -127
- CC(=O)Nc1cccc(Cc2ccc(N)cc2)c1 + ClCl (chlorine) = Nc1ccc(Cc2cccc(NC(=O)CCl)c2)cc1 + Cl (hydrogen chloride): -112
- CC(=O)OCc1cccc(C(=O)OO)c1 + CSC (dimethyl sulfide) = CC(=O)OCc1cccc(C(=O)O)c1 + CS(C)=O (dimethyl sulfoxide): -202
- CC(=O)OCc1cccc(C(=O)OO)c1 + O (water) = CC(=O)O (acetic acid) + O=C(OO)c1cccc(CO)c1: 19
- CC(=O)OCc1cccc(C(=O)OO)c1 + ClCl (chlorine) = CC(=O)OCc1cccc(C(=O)OO)c1Cl + Cl (hydrogen chloride): -100
- CC(=O)OCc1cccc(C(=O)OO)c1 + ClCl (chlorine) = O=C(CCl)OCc1cccc(C(=O)OO)c1 + Cl (hydrogen chloride): -95
- CC(=O)OCc1cccc(C(=O)OO)c1 + C (methane) = COC(C)=O (methyl acetate) + Cc1cccc(C(=O)OO)c1: 15
- CC(=O)OCc1cccc(C(=O)OO)c1 + ClCl (chlorine) = CC(=O)OC(Cl)c1cccc(C(=O)OO)c1 + Cl (hydrogen chloride): -120
- CC(=O)OCc1cccc(C(=O)OO)c1 + C (methane) = CC(=O)OCc1cccc(C)c1 + O=COO (performic acid): 43
- CC(=O)OCc1cccc(C(=O)OO)c1 + O[N+](=O)[O-] (nitric acid) = CC(=O)OCc1cc(C(=O)OO)ccc1[N+](=O)[O-] + O (water): -107
- CC(=O)OCc1cccc(ON=O)c1 + O (water) = CC(=O)O (acetic acid) + O=NOc1cccc(CO)c1: 19
- CC(=O)OCc1cccc(ON=O)c1 + O[N+](=O)[O-] (nitric acid) = CC(=O)OCc1cccc(ON=O)c1[N+](=O)[O-] + O (water): -103
- CC(=O)OCc1cccc(ON=O)c1 + O (water) = CC(=O)OCc1cccc(O)c1 + O=NO: 3
- CC(=O)OCc1cccc(ON=O)c1 + C (methane) = COC(C)=O (methyl acetate) + Cc1cccc(ON=O)c1: 15
- CC(=O)OCc1cccc(ON=O)c1 + O[N+](=O)[O-] (nitric acid) = CC(=O)OCc1ccc([N+](=O)[O-])c(ON=O)c1 + O (water): -103
- CC(=O)OCc1cccc(ON=O)c1 + ClCl (chlorine) = CC(=O)OC(Cl)c1cccc(ON=O)c1 + Cl (hydrogen chloride): -121
- CC(=O)OCc1cccc(ON=O)c1 + ClCl (chlorine) = CC(=O)OCc1ccc(Cl)c(ON=O)c1 + Cl (hydrogen chloride): -114
- CC(=O)OCc1cccc(ON=O)c1 + ClCl (chlorine) = CC(=O)OCc1cccc(ON=O)c1Cl + Cl (hydrogen chloride): -113
- CC(=O)OCc1cccc(OS(=O)(=O)O)c1 + ClCl (chlorine) = CC(=O)OCc1ccc(Cl)c(OS(=O)(=O)O)c1 + Cl (hydrogen chloride): -113
- CC(=O)OCc1cccc(OS(=O)(=O)O)c1 + O[N+](=O)[O-] (nitric acid) = CC(=O)OCc1cc(OS(=O)(=O)O)ccc1[N+](=O)[O-] + O (water): -119
- CC(=O)OCc1cccc(OS(=O)(=O)O)c1 + ClCl (chlorine) = CC(=O)OCc1cccc(OS(=O)(=O)O)c1Cl + Cl (hydrogen chloride): -112
- CC(=O)OCc1cccc(OS(=O)(=O)O)c1 + O (water) = CC(=O)O (acetic acid) + O=S(=O)(O)Oc1cccc(CO)c1: 19
- CC(=O)OCc1cccc(OS(=O)(=O)O)c1 + O (water) = CC(=O)OCc1cccc(O)c1 + O=S(=O)(O)O: -3
- CC(=O)OCc1cccc(OS(=O)(=O)O)c1 + ClCl (chlorine) = O=C(CCl)OCc1cccc(OS(=O)(=O)O)c1 + Cl (hydrogen chloride): -93
- CC(=O)OCc1cccc(OS(=O)(=O)O)c1 + C (methane) = COC(C)=O (methyl acetate) + Cc1cccc(OS(=O)(=O)O)c1: 17
- CC(=O)OCc1cccc(OS(=O)(=O)O)c1 + ClCl (chlorine) = CC(=O)OC(Cl)c1cccc(OS(=O)(=O)O)c1 + Cl (hydrogen chloride): -117
- CC(=O)OCc1cccc(P(=O)(O)O)c1 + ClCl (chlorine) = O=C(CCl)OCc1cccc(P(=O)(O)O)c1 + Cl (hydrogen chloride): -92
- CC(=O)OCc1cccc(P(=O)(O)O)c1 + O[N+](=O)[O-] (nitric acid) = CC(=O)OCc1cccc(P(=O)(O)O)c1[N+](=O)[O-] + O (water): -111
- CC(=O)OCc1cccc(P(=O)(O)O)c1 + ClCl (chlorine) = CC(=O)OC(Cl)c1cccc(P(=O)(O)O)c1 + Cl (hydrogen chloride): -121
- CC(=O)OCc1cccc(P(=O)(O)O)c1 + C (methane) = CC (ethane) + O=COCc1cccc(P(=O)(O)O)c1: 42
- CC(=O)OCc1cccc(P(=O)(O)O)c1 + ClCl (chlorine) = CC(=O)OCc1cc(P(=O)(O)O)ccc1Cl + Cl (hydrogen chloride): -122
- CC(=O)OCc1cccc(P(=O)(O)O)c1 + ClCl (chlorine) = CC(=O)OCc1ccc(Cl)c(P(=O)(O)O)c1 + Cl (hydrogen chloride): -117
- CC(=O)OCc1cccc(P(=O)(O)O)c1 + O[N+](=O)[O-] (nitric acid) = CC(=O)OCc1cc([N+](=O)[O-])cc(P(=O)(O)O)c1 + O (water): -120
- CC(=O)OCc1cccc(P(=O)(O)O)c1 + O (water) = CC(=O)O (acetic acid) + O=P(O)(O)c1cccc(CO)c1: 17
- CC(=O)Oc1cccc(CCC#N)c1 + C (methane) = C#N (hydrogen cyanide) + CCCc1cccc(OC(C)=O)c1: 40
- CC(=O)Oc1cccc(CCC#N)c1 + ClCl (chlorine) = N#CCCc1cccc(OC(=O)CCl)c1 + Cl (hydrogen chloride): -95
- CC(=O)Oc1cccc(CCC#N)c1 + O[N+](=O)[O-] (nitric acid) = CC(=O)Oc1cccc(CCC#N)c1[N+](=O)[O-] + O (water): -109
- CC(=O)Oc1cccc(CCC#N)c1 + ClCl (chlorine) = CC(=O)Oc1cc(CCC#N)ccc1Cl + Cl (hydrogen chloride): -117
- CC(=O)Oc1cccc(CCC#N)c1 + O (water) = CC(=O)Oc1cccc(CCC(N)=O)c1: -84
- CC(=O)Oc1cccc(CCC#N)c1 + ClCl (chlorine) = CC(=O)Oc1cccc(C(Cl)CC#N)c1 + Cl (hydrogen chloride): -117
- CC(=O)Oc1cccc(CCC#N)c1 + O[N+](=O)[O-] (nitric acid) = CC(=O)Oc1cc(CCC#N)cc([N+](=O)[O-])c1 + O (water): -124
- CC(=O)Oc1cccc(CCC#N)c1 + C (methane) = CC (ethane) + N#CCCc1cccc(OC=O)c1: 43
- CC(=O)Oc1cccc(CCO)c1 + ClCl (chlorine) = CC(=O)Oc1cc(CCO)ccc1Cl + Cl (hydrogen chloride): -115
- CC(=O)Oc1cccc(CCO)c1 + ClCl (chlorine) = CC(=O)Oc1cccc(CC(O)Cl)c1 + Cl (hydrogen chloride): -143
- CC(=O)Oc1cccc(CCO)c1 + ClCl (chlorine) = CC(=O)Oc1cccc(CCO)c1Cl + Cl (hydrogen chloride): -116
- CC(=O)Oc1cccc(CCO)c1 + C (methane) = CC (ethane) + O=COc1cccc(CCO)c1: 43
- CC(=O)Oc1cccc(CCO)c1 + ClCl (chlorine) = O=C(CCl)Oc1cccc(CCO)c1 + Cl (hydrogen chloride): -92
- CC(=O)Oc1cccc(CCO)c1 + O (water) = CC(=O)O (acetic acid) + OCCc1cccc(O)c1: -5
- CC(=O)Oc1cccc(CCO)c1 + O[N+](=O)[O-] (nitric acid) = CC(=O)Oc1cc(CCO)cc([N+](=O)[O-])c1 + O (water): -125
- CC(=O)Oc1cccc(CCO)c1 + C (methane) = CC(=O)Oc1cccc(C)c1 + CCO (ethanol): 19